Computed electron affinities of radicals (gas phase, 298.15 K, from a machine-learned potential, ±0.5 kcal/mol):

radical: anion, electron affinity (kcal/mol)
[C]#CC(N)C(=O)OCOC(C)=O: [C-]#CC(N)C(=O)OCOC(C)=O, 83.9
C#C[C](N)C(=O)OCOC(C)=O: C#C[C-](N)C(=O)OCOC(C)=O, 39.9
C#CC([NH])C(=O)OCOC(C)=O: C#CC([NH-])C(=O)OCOC(C)=O, 40.0
C#CC(N)C(=O)OCOC([CH2])=O: C#CC(N)C(=O)OCOC([CH2-])=O, 56.4
COC(Cl)C[N]C(C)=O: COC(Cl)C[N-]C(C)=O, 70.4
[CH2]C(=O)NCC(Cl)OC: [CH2-]C(=O)NCC(Cl)OC, 42.3
C=CCCC[NH]: C=CCCC[NH-], 19.0
[CH2]C(=O)Oc1cnccc1CN: [CH2-]C(=O)Oc1cnccc1CN, 57.0
CC(=O)Oc1cnccc1C[NH]: CC(=O)Oc1cnccc1C[NH-], 36.1
[NH]C=CP: [NH-]C=CP, 40.5
[CH2]S(=O)(=O)c1csc(OC)n1: [CH2-]S(=O)(=O)c1csc(OC)n1, 56.4
[C]#CC1C=C1C(F)(F)F: [C-]#CC1C=C1C(F)(F)F, 74.0
O=CC[CH]C(=O)C(=O)O: O=CC[CH-]C(=O)C(=O)O, 74.1